# Isomers, calculated (gas phase, 298.15 K, from a machine-learned potential, ±1.1 kJ/mol)

## C6H6OS

isomer,enthalpy above the lowest of these (kJ/mol)
O/C=C\c1cccs1,0
O/C=C/c1cccs1,4

## C13H13F3O2

isomer,enthalpy above the lowest of these (kJ/mol)
C=C(CO/C=C/OC)c1ccc(C(F)(F)F)cc1,2
C=C(CO/C=C\OC)c1ccc(C(F)(F)F)cc1,0

## C11H19NOS

isomer,enthalpy above the lowest of these (kJ/mol)
CC(=O)N[C@H]1CC[C@@H]2CCSC[C@@H]2C1,12
CC(=O)N[C@H]1CC[C@H]2CCSC[C@H]2C1,9
CC(=O)N[C@H]1CC[C@@H]2CCSC[C@H]2C1,0
CC(=O)N[C@H]1CC[C@H]2CCSC[C@@H]2C1,3

## C16H22N2OS

isomer,enthalpy above the lowest of these (kJ/mol)
c1cc(O[C@H]2CCCC[C@H]3[C@@H]4SCCC[C@@H]4[C@H]32)ncn1,0
c1cc(O[C@H]2CCCC[C@@H]3[C@H]4SCCC[C@H]4[C@H]32)ncn1,9
c1cc(O[C@H]2CCCC[C@H]3[C@@H]4SCCC[C@H]4[C@@H]32)ncn1,7
c1cc(O[C@H]2CCCC[C@H]3[C@@H]4SCCC[C@H]4[C@H]32)ncn1,12